A relaxed molecule, calculated positions (Å). Atoms in the order of the SMILES, hydrogens last

Positions:
O1 0.56 -1.69 -0.86
N2 0.71 -0.93 0.08
O3 1.76 -0.67 0.66
C4 -0.50 -0.26 0.59
N5 -0.91 0.84 0.14
O6 -0.09 1.33 -0.87
H7 -1.02 -0.77 1.38
H8 -0.52 2.15 -1.11

Bonds of each atom but hydrogen, with their lengths:
O1: N2 1.22
N2: O1 1.22, O3 1.23, C4 1.47
O3: N2 1.23
C4: N2 1.47, N5 1.26, H7 1.07
N5: C4 1.26, O6 1.39
O6: N5 1.39, H8 0.96

Double bonds: O1=N2, C4=N5

C4=N5 Z: N2 and O6 on the same side

SMILES: O=[N+]([O-])/C=N\O